Relaxed molecules: calculated positions (Å); atoms in the order of the SMILES, hydrogens last

# CC(C)[C@H]1CC[C@H](S)C1

25
CC(C)[C@H]1CC[C@H](S)C1
C -0.126 -2.611 0.112
C -0.493 -1.279 0.756
C -1.932 -1.319 1.255
C -0.270 -0.126 -0.219
C -0.675 1.257 0.312
C 0.133 2.217 -0.553
C 1.506 1.555 -0.564
S 2.610 2.043 -1.917
C 1.208 0.046 -0.653
H -0.782 -2.808 -0.739
H 0.902 -2.621 -0.249
H -0.242 -3.433 0.819
H 0.169 -1.113 1.615
H -2.621 -1.424 0.413
H -2.088 -2.168 1.920
H -2.199 -0.413 1.797
H -0.872 -0.328 -1.111
H -1.749 1.432 0.261
H -0.372 1.354 1.359
H 0.161 3.239 -0.178
H -0.267 2.238 -1.568
H 2.015 1.768 0.377
H 2.739 3.329 -1.571
H 1.363 -0.320 -1.669
H 1.883 -0.515 -0.006

# O=C(O)CCC=C=CCc1ccccc1

29
O=C(O)CCC=C=CCc1ccccc1
O -0.674 -0.531 2.017
C -1.284 -0.910 1.049
O -0.764 -1.741 0.131
C -2.714 -0.559 0.735
C -3.146 0.757 1.356
C -2.469 1.963 0.754
C -1.451 1.900 -0.066
C -0.406 1.792 -0.847
C 1.016 1.768 -0.338
C 1.680 0.430 -0.555
C 1.817 -0.103 -1.837
C 2.383 -1.357 -2.031
C 2.830 -2.098 -0.941
C 2.714 -1.570 0.340
C 2.142 -0.314 0.530
H 0.168 -1.874 0.361
H -3.325 -1.376 1.125
H -2.841 -0.551 -0.346
H -4.225 0.868 1.240
H -2.942 0.738 2.429
H -2.856 2.936 1.034
H -0.557 1.708 -1.919
H 1.018 2.006 0.724
H 1.588 2.545 -0.853
H 1.469 0.462 -2.692
H 2.474 -1.757 -3.032
H 3.270 -3.074 -1.090
H 3.064 -2.133 1.194
H 2.023 0.078 1.530

# N#CC/C=C\[C@H]1C[C@H]1c1ccncc1

26
N#CC/C=C\[C@H]1C[C@H]1c1ccncc1
N -1.087 -3.178 -0.392
C -1.840 -2.507 0.172
C -2.761 -1.612 0.877
C -2.047 -0.397 1.426
C -1.397 0.486 0.664
C -1.296 0.417 -0.803
C -0.790 1.615 -1.568
C 0.087 0.412 -1.445
C 1.296 0.394 -0.578
C 2.024 1.537 -0.269
C 3.135 1.430 0.561
N 3.560 0.283 1.092
C 2.858 -0.814 0.783
C 1.736 -0.813 -0.033
H -3.231 -2.175 1.681
H -3.553 -1.329 0.181
H -2.052 -0.273 2.499
H -0.878 1.302 1.153
H -2.023 -0.203 -1.306
H -1.232 1.830 -2.528
H -0.536 2.484 -0.977
H 0.157 -0.224 -2.317
H 1.743 2.500 -0.671
H 3.713 2.310 0.810
H 3.210 -1.740 1.218
H 1.203 -1.733 -0.234

# CCCSCC

18
CCCSCC
C -0.916 -0.835 -2.342
C 0.137 -0.281 -1.392
C 0.242 -1.117 -0.127
S 1.560 -0.623 1.005
C 1.040 1.044 1.473
C -0.284 1.101 2.216
H -0.997 -0.226 -3.241
H -1.898 -0.862 -1.868
H -0.667 -1.851 -2.647
H 1.113 -0.255 -1.879
H -0.113 0.750 -1.133
H -0.712 -1.137 0.403
H 0.485 -2.150 -0.380
H 1.023 1.681 0.589
H 1.851 1.401 2.108
H -0.497 2.123 2.531
H -0.259 0.463 3.096
H -1.109 0.774 1.584

# C=C(/C=C/C#N)C(=O)OC

17
C=C(/C=C/C#N)C(=O)OC
C -0.112 -0.866 1.888
C 0.163 -0.112 0.810
C 1.094 1.004 0.939
C 1.490 1.860 -0.019
C 2.412 2.907 0.289
N 3.159 3.760 0.526
C -0.477 -0.422 -0.505
O -0.263 0.176 -1.531
O -1.329 -1.451 -0.426
C -1.962 -1.791 -1.664
H 0.353 -0.645 2.838
H -0.794 -1.699 1.832
H 1.498 1.135 1.935
H 1.132 1.790 -1.034
H -1.216 -2.065 -2.406
H -2.541 -0.950 -2.035
H -2.606 -2.632 -1.437

# O=[N+]([O-])N1CCC(O)CC1

20
O=[N+]([O-])N1CCC(O)CC1
O 1.971 2.222 0.141
N 1.354 1.555 0.955
O 1.788 1.172 2.032
N 0.029 1.259 0.664
C -0.493 0.085 1.365
C 0.049 -1.200 0.748
C -0.241 -1.248 -0.750
O -1.645 -1.306 -0.997
C 0.262 0.010 -1.443
C -0.287 1.260 -0.767
H -1.573 0.136 1.245
H -0.250 0.166 2.418
H 1.127 -1.258 0.915
H -0.401 -2.063 1.243
H 0.248 -2.121 -1.191
H -1.979 -2.133 -0.645
H -0.040 -0.010 -2.489
H 1.353 0.030 -1.408
H -1.374 1.275 -0.824
H 0.103 2.168 -1.212